Conformers of CP(C)NCn1nccc1C[C@@H]1CCCCC[C@@]2(C)CCCN[C@H]12, computed (isolated molecules, atoms numbered as in the SMILES, hydrogens last, ±0.1 kcal/mol):

conformer  shape                                                                                                                                                                relative energy (kcal/mol)
1          C1-P2-N4-C5 -91°; P2-N4-C5-N6 71°; N4-C5-N6-N7 -103°; C9-C10-C11-C12 83°; C10-C11-C12-C13 -80°; hydrogen bond N4-H···N23 2.12 Å                                      0.00
2          C1-P2-N4-C5 -95°; P2-N4-C5-N6 -178°; N4-C5-N6-N7 86°; C9-C10-C11-C12 103°; C10-C11-C12-C13 -71°; C17 on C18 equatorial; C19 on C18 axial; C12 on C24 equatorial      0.41
3          C1-P2-N4-C5 -145°; P2-N4-C5-N6 125°; N4-C5-N6-N7 112°; C9-C10-C11-C12 35°; C10-C11-C12-C13 -87°; C17 on C18 equatorial; C19 on C18 axial; C12 on C24 equatorial      0.51
4          C1-P2-N4-C5 164°; P2-N4-C5-N6 -145°; N4-C5-N6-N7 -122°; C9-C10-C11-C12 -127°; C10-C11-C12-C13 -164°; C17 on C18 equatorial; C19 on C18 axial; C12 on C24 equatorial  2.11
5          C1-P2-N4-C5 92°; P2-N4-C5-N6 -76°; N4-C5-N6-N7 110°; C9-C10-C11-C12 106°; C10-C11-C12-C13 -68°; C17 on C18 equatorial; C19 on C18 axial; C12 on C24 equatorial       3.63